**Calculated conformers (isolated molecules, atoms numbered as in the SMILES, hydrogens last, ±0.4 kJ/mol)**

**C=CC/C=C\C(=C)C1CCC1**

{"conformer": "1", "shape": "C1-C2-C3-C4 117°; C2-C3-C4-C5 110°; C4-C5-C6-C7 -51°; C5-C6-C8-C9 -63°", "delta_e_kj_per_mol": 0.00}
{"conformer": "2", "shape": "C1-C2-C3-C4 119°; C2-C3-C4-C5 109°; C4-C5-C6-C7 -49°; C5-C6-C8-C9 60°", "delta_e_kj_per_mol": 0.62}
{"conformer": "3", "shape": "C1-C2-C3-C4 121°; C2-C3-C4-C5 -124°; C4-C5-C6-C7 -53°; C5-C6-C8-C9 -63°", "delta_e_kj_per_mol": 1.62}
{"conformer": "4", "shape": "C1-C2-C3-C4 127°; C2-C3-C4-C5 -110°; C4-C5-C6-C7 50°; C5-C6-C8-C9 52°", "delta_e_kj_per_mol": 2.44}
{"conformer": "5", "shape": "C1-C2-C3-C4 10°; C2-C3-C4-C5 -104°; C4-C5-C6-C7 44°; C5-C6-C8-C9 128°", "delta_e_kj_per_mol": 5.77}

**C=CC/C=C/C(=C)CC(C)=O**

{"conformer": "1", "shape": "C1-C2-C3-C4 3°; C2-C3-C4-C5 -122°; C4-C5-C6-C7 176°; C5-C6-C8-C9 -65°; C6-C8-C9-C10 -51°", "delta_e_kj_per_mol": 0.00}
{"conformer": "2", "shape": "C1-C2-C3-C4 116°; C2-C3-C4-C5 -11°; C4-C5-C6-C7 179°; C5-C6-C8-C9 -66°; C6-C8-C9-C10 -49°", "delta_e_kj_per_mol": 1.60}
{"conformer": "3", "shape": "C1-C2-C3-C4 116°; C2-C3-C4-C5 118°; C4-C5-C6-C7 -179°; C5-C6-C8-C9 66°; C6-C8-C9-C10 48°", "delta_e_kj_per_mol": 1.64}
{"conformer": "4", "shape": "C1-C2-C3-C4 11°; C2-C3-C4-C5 -115°; C4-C5-C6-C7 -179°; C5-C6-C8-C9 66°; C6-C8-C9-C10 49°", "delta_e_kj_per_mol": 1.82}
{"conformer": "5", "shape": "C1-C2-C3-C4 -123°; C2-C3-C4-C5 117°; C4-C5-C6-C7 -179°; C5-C6-C8-C9 65°; C6-C8-C9-C10 49°", "delta_e_kj_per_mol": 1.93}

**C=CC/C=C/C(=C)CCO**

{"conformer": "1", "shape": "C1-C2-C3-C4 -11°; C2-C3-C4-C5 115°; C4-C5-C6-C7 -179°; C5-C6-C8-C9 79°; C6-C8-C9-O10 63°", "delta_e_kj_per_mol": 0.00}
{"conformer": "2", "shape": "C1-C2-C3-C4 117°; C2-C3-C4-C5 -13°; C4-C5-C6-C7 180°; C5-C6-C8-C9 80°; C6-C8-C9-O10 64°", "delta_e_kj_per_mol": 1.11}
{"conformer": "3", "shape": "C1-C2-C3-C4 -10°; C2-C3-C4-C5 116°; C4-C5-C6-C7 177°; C5-C6-C8-C9 -170°; C6-C8-C9-O10 67°", "delta_e_kj_per_mol": 5.52}
{"conformer": "4", "shape": "C1-C2-C3-C4 116°; C2-C3-C4-C5 114°; C4-C5-C6-C7 -178°; C5-C6-C8-C9 78°; C6-C8-C9-O10 -176°", "delta_e_kj_per_mol": 6.06}
{"conformer": "5", "shape": "C1-C2-C3-C4 118°; C2-C3-C4-C5 117°; C4-C5-C6-C7 177°; C5-C6-C8-C9 -77°; C6-C8-C9-O10 177°", "delta_e_kj_per_mol": 6.36}

**C=CC/C=C\C(=C)CCO**

{"conformer": "1", "shape": "C1-C2-C3-C4 -118°; C2-C3-C4-C5 -109°; C4-C5-C6-C7 48°; C5-C6-C8-C9 74°; C6-C8-C9-O10 64°", "delta_e_kj_per_mol": 0.00}
{"conformer": "2", "shape": "C1-C2-C3-C4 -112°; C2-C3-C4-C5 122°; C4-C5-C6-C7 60°; C5-C6-C8-C9 77°; C6-C8-C9-O10 65°", "delta_e_kj_per_mol": 0.01}
{"conformer": "3", "shape": "C1-C2-C3-C4 127°; C2-C3-C4-C5 -108°; C4-C5-C6-C7 47°; C5-C6-C8-C9 74°; C6-C8-C9-O10 64°", "delta_e_kj_per_mol": 0.24}
{"conformer": "4", "shape": "C1-C2-C3-C4 115°; C2-C3-C4-C5 118°; C4-C5-C6-C7 54°; C5-C6-C8-C9 74°; C6-C8-C9-O10 64°", "delta_e_kj_per_mol": 0.46}
{"conformer": "5", "shape": "C1-C2-C3-C4 12°; C2-C3-C4-C5 -118°; C4-C5-C6-C7 -178°; C5-C6-C8-C9 73°; C6-C8-C9-O10 65°", "delta_e_kj_per_mol": 3.58}

**C=CC/C=C\C(=C)CCl**

{"conformer": "1", "shape": "C1-C2-C3-C4 -9°; C2-C3-C4-C5 86°; C4-C5-C6-C7 -175°; C5-C6-C8-Cl9 79°", "delta_e_kj_per_mol": 0.00}
{"conformer": "2", "shape": "C1-C2-C3-C4 127°; C2-C3-C4-C5 -109°; C4-C5-C6-C7 47°; C5-C6-C8-Cl9 66°", "delta_e_kj_per_mol": 0.88}
{"conformer": "3", "shape": "C1-C2-C3-C4 -119°; C2-C3-C4-C5 -110°; C4-C5-C6-C7 49°; C5-C6-C8-Cl9 66°", "delta_e_kj_per_mol": 1.10}
{"conformer": "4", "shape": "C1-C2-C3-C4 -10°; C2-C3-C4-C5 104°; C4-C5-C6-C7 -46°; C5-C6-C8-Cl9 175°", "delta_e_kj_per_mol": 1.19}
{"conformer": "5", "shape": "C1-C2-C3-C4 116°; C2-C3-C4-C5 120°; C4-C5-C6-C7 58°; C5-C6-C8-Cl9 68°", "delta_e_kj_per_mol": 1.28}

**C=CC/C=C/C(=C)CN**

{"conformer": "1", "shape": "C1-C2-C3-C4 118°; C2-C3-C4-C5 117°; C4-C5-C6-C7 -180°; C5-C6-C8-N9 -180°; C6-C8-N9-H21 -59°", "delta_e_kj_per_mol": 0.00}
{"conformer": "2", "shape": "C1-C2-C3-C4 -117°; C2-C3-C4-C5 -116°; C4-C5-C6-C7 -175°; C5-C6-C8-N9 72°; C6-C8-N9-H21 -57°", "delta_e_kj_per_mol": 0.78}
{"conformer": "3", "shape": "C1-C2-C3-C4 -118°; C2-C3-C4-C5 10°; C4-C5-C6-C7 174°; C5-C6-C8-N9 -71°; C6-C8-N9-H21 -60°", "delta_e_kj_per_mol": 1.98}
{"conformer": "4", "shape": "C1-C2-C3-C4 116°; C2-C3-C4-C5 -11°; C4-C5-C6-C7 175°; C5-C6-C8-N9 -72°; C6-C8-N9-H21 -60°", "delta_e_kj_per_mol": 2.03}
{"conformer": "5", "shape": "C1-C2-C3-C4 121°; C2-C3-C4-C5 -119°; C4-C5-C6-C7 -179°; C5-C6-C8-N9 -180°; C6-C8-N9-H21 -59°", "delta_e_kj_per_mol": 2.10}